**Conformers of CC(=O)OC1CCN(C(C)(C)C)CC1, calculated (gas phase, atoms numbered as in the SMILES, hydrogens last, from a machine-learned potential, ±0.004 eV)**

conformer: shape | energy above the lowest (eV)
1: C1-C2-O4-C5 -180°; C2-O4-C5-C6 -158°; C7-N8-C9-C10 -174°; O4 on C5 equatorial; C9 on N8 equatorial | 0.000
2: C1-C2-O4-C5 -179°; C2-O4-C5-C6 -160°; C7-N8-C9-C10 174°; O4 on C5 axial; C9 on N8 equatorial | 0.012
3: C1-C2-O4-C5 178°; C2-O4-C5-C6 -160°; C7-N8-C9-C10 -55°; O4 on C5 axial; C9 on N8 equatorial | 0.019
4: C1-C2-O4-C5 -180°; C2-O4-C5-C6 -159°; C7-N8-C9-C10 49°; O4 on C5 axial; C9 on N8 axial | 0.220
5: C1-C2-O4-C5 179°; C2-O4-C5-C6 160°; C7-N8-C9-C10 -68° | 0.234